Tautomeric equilibria, calculated (isolated molecules, 298.15 K, machine-learned potential, ±1.5 kJ/mol)

tautomer A: tautomer B; ΔH (A to B) (kJ/mol); ΔG (A to B) (kJ/mol); B at equilibrium (%)
NCC(N)[N+](=O)[O-]: NCC(N)=[N+]([O-])O; 43.7; 42.7; <1
C#CC(O)CC=O: C#CC(O)C=CO; 34.8; 34.7; <1
C#CCC(O)CC(=O)O: C#CCC(O)C=C(O)O; 97.0; 97.7; <1
C#CCC(O)C[N+](=O)[O-]: C#CCC(O)C=[N+]([O-])O; 52.4; 52.6; <1